Conformers, computed (gas phase, atoms numbered as in the SMILES, hydrogens last, from a machine-learned potential, ±0.004 eV)

**COc1ccc(/C=C(\Br)C2CC2)cc1**

conformer: shape | relative energy (eV)
- 1: C1-O2-C3-C4 179°; C5-C6-C7-C8 37°; C7-C8-C10-C11 27° | 0.000
- 2: C1-O2-C3-C4 0°; C5-C6-C7-C8 -35°; C7-C8-C10-C11 28° | 0.002
- 3: C1-O2-C3-C4 180°; C5-C6-C7-C8 39°; C7-C8-C10-C11 -100° | 0.006

**FCOc1ncnc(NC[C@@H]2Cc3ccnnc3[C@H](Cl)C2)n1**

- 1: F1-C2-O3-C4 -76°; C2-O3-C4-N5 179°; N7-C8-N9-C10 -180°; C8-N9-C10-C11 96°; N9-C10-C11-C12 -63° | 0.000
- 2: F1-C2-O3-C4 -80°; C2-O3-C4-N5 -5°; N7-C8-N9-C10 1°; C8-N9-C10-C11 79°; N9-C10-C11-C12 -174° | 0.036
- 3: F1-C2-O3-C4 179°; C2-O3-C4-N5 0°; N7-C8-N9-C10 179°; C8-N9-C10-C11 77°; N9-C10-C11-C12 -169° | 0.042
- 4: F1-C2-O3-C4 78°; C2-O3-C4-N5 -178°; N7-C8-N9-C10 2°; C8-N9-C10-C11 79°; N9-C10-C11-C12 -174° | 0.047
- 5: F1-C2-O3-C4 -178°; C2-O3-C4-N5 0°; N7-C8-N9-C10 180°; C8-N9-C10-C11 80°; N9-C10-C11-C12 -173° | 0.069

**C=CCCC(=O)SCC1CC1**

- 1: C1-C2-C3-C4 115°; C2-C3-C4-C5 -64°; C3-C4-C5-O6 -57°; C4-C5-S7-C8 -176°; C5-S7-C8-C9 77° | 0.000
- 2: C1-C2-C3-C4 118°; C2-C3-C4-C5 178°; C3-C4-C5-O6 -8°; C4-C5-S7-C8 178°; C5-S7-C8-C9 -78° | 0.024
- 3: C1-C2-C3-C4 -118°; C2-C3-C4-C5 -178°; C3-C4-C5-O6 -1°; C4-C5-S7-C8 179°; C5-S7-C8-C9 -79° | 0.025
- 4: C1-C2-C3-C4 111°; C2-C3-C4-C5 -67°; C3-C4-C5-O6 -48°; C4-C5-S7-C8 178°; C5-S7-C8-C9 -175° | 0.036
- 5: C1-C2-C3-C4 112°; C2-C3-C4-C5 -66°; C3-C4-C5-O6 -52°; C4-C5-S7-C8 -179°; C5-S7-C8-C9 175° | 0.037